**Computed bonds broken and formed (isolated molecules, 298.15 K, bond dissociation enthalpies in kcal/mol, machine-learned potential, ±0.5 kcal/mol)**

CC(=O)Oc1nc(C#N)cs1 + methane, C -> COc1nc(C#N)cs1 + acetaldehyde, CC=O: ΔH 20.6 kcal/mol
  broken: O-C in CC(=O)Oc1nc(C#N)cs1 67.7, C-H in methane, C 104.7
  formed: O-C in COc1nc(C#N)cs1 62.7, C-H in acetaldehyde, CC=O 89.1

CC(=O)Oc1nc(C(C)=O)cs1 + water, O -> methanol, CO + CC(=O)Oc1nc(C=O)cs1: ΔH 22.7 kcal/mol
  broken: C-C in CC(=O)Oc1nc(C(C)=O)cs1 88.4, O-H in water, O 118.6
  formed: C-O in methanol, CO 91.8, C-H in CC(=O)Oc1nc(C=O)cs1 92.5

CC(=O)Oc1nc(C)cs1 + bromine, BrBr -> CC(=O)OBr + Cc1csc(Br)n1: ΔH 22.5 kcal/mol
  broken: O-C in CC(=O)Oc1nc(C)cs1 97.3, Br-Br in bromine, BrBr 46.0
  formed: O-Br in CC(=O)OBr 42.5, C-Br in Cc1csc(Br)n1 78.3

CC(=O)Oc1nc(N)cs1 + chlorine, ClCl -> CC(=O)OCl + Nc1csc(Cl)n1: ΔH 15.0 kcal/mol
  broken: O-C in CC(=O)Oc1nc(N)cs1 97.8, Cl-Cl in chlorine, ClCl 57.8
  formed: O-Cl in CC(=O)OCl 47.0, C-Cl in Nc1csc(Cl)n1 93.6